# Geometry and vibrations, calculated (isolated molecules, Å, at the energy minimum)

## C=C[C@H](O/C=C/B(O)O)C(=O)OC, C7H11BO5

24
C=C[C@H](O/C=C/B(O)O)C(=O)OC
C -3.5896 0.7211 -1.0088
C -2.3091 1.0733 -1.0794
C -1.2422 0.4241 -0.2550
O -0.4473 1.4606 0.2938
C 0.5019 1.0893 1.1804
C 0.7888 -0.1431 1.6268
B 1.9316 -0.3285 2.6517
O 2.6190 0.7625 3.1000
O 2.3036 -1.5519 3.1449
C -0.4287 -0.5234 -1.1349
O -0.6172 -1.7117 -1.1765
O 0.4619 0.1325 -1.8763
C 1.2454 -0.7041 -2.7375
H -3.9238 -0.0457 -0.3233
H -4.3328 1.1873 -1.6381
H -1.9672 1.8386 -1.7645
H -1.6833 -0.1853 0.5352
H 1.0510 1.9556 1.5222
H 0.2263 -0.9972 1.2686
H 3.3012 0.5126 3.7255
H 1.7895 -2.2755 2.7886
H 0.6038 -1.2078 -3.4554
H 1.9373 -0.0375 -3.2377
H 1.7796 -1.4460 -2.1503

Frequencies (harmonic, cm-1): 36, 44, 57, 66, 85, 129, 152, 158, 177, 185, 239, 271, 314, 355, 392, 414, 470, 504, 511, 556, 614, 637, 664, 741, 793, 842, 866, 894, 957, 960, 1004, 1013, 1014, 1035, 1043, 1069, 1180, 1185, 1195, 1220, 1279, 1303, 1308, 1329, 1338, 1370, 1408, 1418, 1464, 1479, 1497, 1506, 1660, 1697, 1795, 3068, 3073, 3151, 3152, 3166, 3183, 3185, 3209, 3247, 3867, 3897
Zero-point energy: 491 kJ/mol
Entropy at 298.15 K (vibrations below 60 cm^-1 counted as 60): 507.3 J/(mol K)
Rotational constants (GHz): 1.127, 0.437, 0.378

## Fc1ccc(-c2ccnc(-c3cccs3)n2)cc1, C14H9FN2S

27
Fc1ccc(-c2ccnc(-c3cccs3)n2)cc1
F -2.4850 5.2841 0.2227
C -2.1415 3.9887 0.1750
C -0.8442 3.6289 0.4948
C -0.4953 2.2875 0.4395
C -1.4349 1.3184 0.0783
C -1.0360 -0.1041 0.0363
C -1.9598 -1.1487 0.0762
C -1.4569 -2.4388 0.0327
N -0.1555 -2.7106 -0.0399
C 0.6529 -1.6433 -0.0627
C 2.0880 -1.8958 -0.1348
C 2.7293 -3.1087 -0.1543
C 4.1373 -2.9742 -0.2262
C 4.5305 -1.6630 -0.2605
S 3.2026 -0.5895 -0.2061
N 0.2739 -0.3619 -0.0277
C -2.7335 1.7203 -0.2406
C -3.0965 3.0598 -0.1963
H -0.1321 4.3891 0.7787
H 0.5106 1.9737 0.6757
H -3.0209 -0.9747 0.1595
H -2.1225 -3.2921 0.0641
H 2.1919 -4.0428 -0.1156
H 4.8260 -3.8040 -0.2501
H 5.5343 -1.2769 -0.3176
H -3.4691 0.9923 -0.5510
H -4.0936 3.3864 -0.4499

Frequencies (harmonic, cm-1): 32, 42, 58, 82, 100, 146, 189, 242, 258, 323, 335, 358, 420, 422, 435, 484, 502, 529, 576, 580, 639, 649, 683, 698, 723, 743, 767, 794, 808, 830, 841, 850, 867, 874, 875, 930, 965, 991, 1002, 1005, 1026, 1033, 1069, 1098, 1106, 1122, 1137, 1178, 1222, 1256, 1270, 1304, 1321, 1324, 1352, 1371, 1420, 1443, 1473, 1481, 1552, 1580, 1597, 1616, 1644, 1657, 3175, 3196, 3209, 3218, 3220, 3222, 3224, 3237, 3250
Zero-point energy: 516 kJ/mol
Entropy at 298.15 K (vibrations below 60 cm^-1 counted as 60): 500.4 J/(mol K)
Rotational constants (GHz): 0.854, 0.190, 0.156

## CCc1cccc2csnc12, C9H9NS

20
CCc1cccc2csnc12
C 1.9507 -0.5123 -1.8731
C 0.7011 -1.2709 -1.4262
C 0.0968 -0.6821 -0.1872
C 0.2205 -1.2557 1.0486
C -0.3245 -0.6683 2.2307
C -1.0075 0.5111 2.1890
C -1.1725 1.1481 0.9265
C -1.8233 2.3283 0.5949
S -1.6918 2.5598 -1.0668
N -0.8338 1.2199 -1.4010
C -0.6223 0.5537 -0.2560
H 2.3781 -0.9667 -2.7658
H 1.7059 0.5232 -2.0998
H 2.7065 -0.5233 -1.0886
H -0.0374 -1.2487 -2.2286
H 0.9498 -2.3153 -1.2339
H 0.7522 -2.1947 1.1377
H -0.1876 -1.1777 3.1742
H -1.4187 0.9550 3.0842
H -2.3424 3.0167 1.2411

Frequencies (harmonic, cm-1): 74, 113, 177, 194, 230, 277, 329, 436, 470, 496, 546, 557, 585, 615, 745, 749, 772, 790, 819, 838, 882, 912, 916, 962, 981, 1023, 1073, 1098, 1123, 1166, 1183, 1271, 1289, 1322, 1362, 1369, 1408, 1417, 1457, 1489, 1504, 1516, 1544, 1586, 1658, 3043, 3046, 3091, 3119, 3134, 3171, 3189, 3206, 3245
Zero-point energy: 416 kJ/mol
Entropy at 298.15 K (vibrations below 60 cm^-1 counted as 60): 396.9 J/(mol K)
Rotational constants (GHz): 1.393, 0.968, 0.599

## CSCC=O, C3H6OS

11
CSCC=O
C -0.7084 -1.1406 -0.9827
S 0.7368 -0.0948 -1.2324
C 0.4233 1.1311 0.0611
C 0.6046 0.4400 1.3801
O -0.3143 0.1009 2.0870
H -0.6280 -1.9541 -1.6992
H -1.6202 -0.5801 -1.1745
H -0.7323 -1.5484 0.0248
H -0.5798 1.5423 -0.0297
H 1.1709 1.9114 -0.0754
H 1.6474 0.1923 1.6409

Frequencies (harmonic, cm-1): 90, 108, 176, 264, 310, 491, 694, 747, 870, 942, 985, 1036, 1061, 1194, 1234, 1366, 1414, 1452, 1475, 1491, 1769, 2952, 3050, 3068, 3140, 3143, 3153
Zero-point energy: 225 kJ/mol
Entropy at 298.15 K (vibrations below 60 cm^-1 counted as 60): 335.1 J/(mol K)
Rotational constants (GHz): 7.096, 2.784, 2.216